Calculated deprotonation enthalpies (isolated molecules, 298.15 K, from a machine-learned potential, ±2 kJ/mol):

**COC(=O)CC(N)CCc1ccccc1**

ion formed,atom,deprotonation enthalpy (kJ/mol)
COC(=O)[CH-]C(N)CCc1ccccc1,C,1527
COC(=O)CC([NH-])CCc1ccccc1,N,1603

**COC(=O)CC(N)CCl**

ion formed,atom,deprotonation enthalpy (kJ/mol)
COC(=O)[CH-]C(N)CCl,C,1518

**COC(=O)CC(N)CN(C)C**

ion formed,atom,deprotonation enthalpy (kJ/mol)
COC(=O)[CH-]C(N)CN(C)C,C,1542
COC(=O)CC([NH-])CN(C)C,N,1622